Bond strengths, computed (isolated molecules, 298.15 K, from a machine-learned potential, ±1.9 kJ/mol):

**OCC1CCN(O)CC1**

| bond | radicals formed | bond dissociation enthalpy (kJ/mol) |
| --- | --- | --- |
| C-O | [OH] (hydroxyl radical) + [CH2]C1CCN(O)CC1 | 395 |
| C-C | [CH2]O + ON1CC[CH]CC1 | 361 |
| N-O | OCC1CC[N]CC1 + [OH] (hydroxyl radical) | 266 |
| O-H | [O]CC1CCN(O)CC1 + [H] (hydrogen atom) | 438 |
| C-H | O[CH]C1CCN(O)CC1 + [H] (hydrogen atom) | 399 |
| C-H | OC[C]1CCN(O)CC1 + [H] (hydrogen atom) | 410 |
| C-H | OCC1[CH]CN(O)CC1 + [H] (hydrogen atom) | 420 |
| C-H | OCC1C[CH]N(O)CC1 + [H] (hydrogen atom) | 398 |
| O-H | [O]N1CCC(CO)CC1 + [H] (hydrogen atom) | 313 |

**NCSCC1CC1**

| bond | radicals formed | bond dissociation enthalpy (kJ/mol) |
| --- | --- | --- |
| C-N | [NH2] (amino radical) + [CH2]SCC1CC1 | 334 |
| C-S | [CH2]N + [S]CC1CC1 | 285 |
| C-S | NC[S] + [CH2]C1CC1 | 298 |
| C-C | [CH2]SCN + [CH]1CC1 | 380 |
| N-H | [NH]CSCC1CC1 + [H] (hydrogen atom) | 418 |
| C-H | N[CH]SCC1CC1 + [H] (hydrogen atom) | 374 |
| C-H | NCS[CH]C1CC1 + [H] (hydrogen atom) | 385 |
| C-H | NCSC[C]1CC1 + [H] (hydrogen atom) | 444 |
| C-H | NCSCC1[CH]C1 + [H] (hydrogen atom) | 455 |